Bonds broken and formed (computed, isolated molecules, 298.15 K, bond dissociation enthalpies in kcal/mol, from a machine-learned potential, ±0.6 kcal/mol)

COc1cccc(C=C[SiH3])c1 + OO -> OC=C[SiH3] + COc1cccc(O)c1; broken C-C in COc1cccc(C=C[SiH3])c1 114.2, O-O in OO 50.1; formed C-O in OC=C[SiH3] 109.4, C-O in COc1cccc(O)c1 111.5; ΔH 164.3 - 220.9 = -56.6 kcal/mol